Enthalpies of isomers (calculated, gas phase, 298.15 K):

**C14H21O2P (±0.7 kcal/mol)**

isomer: enthalpy above the lowest of these (kcal/mol)
Cc1ccc(C[C@H](C)OC(=O)CP(C)C)cc1: 2.5
CCC[C@H](C)c1cccc([P@@](C)CC(=O)O)c1: 0.0
CCc1ccccc1[P@](C)CO[C@@H](C)C(C)=O: 30.7
C[C@H](CCc1ccccc1)OC(=O)CP(C)C: 4.6

**C10H18O2 (±0.2 kcal/mol)**

C=C[C@H](O/C=C/COC)C(C)C: 0.0
C=C[C@H](O/C=C\COC)C(C)C: 0.1

**C15H20N2O4 (±0.3 kcal/mol)**

O=C(Oc1cnoc1)[C@H]1[C@H]2COCC[C@H]2[C@H]2NCCC[C@@H]21: 0.0
O=C(Oc1cnoc1)[C@H]1[C@H]2CCCN[C@@H]2[C@H]2CCOC[C@H]21: 0.4
O=C(Oc1cnoc1)[C@H]1[C@H]2CCCN[C@@H]2[C@@H]2CCOC[C@H]21: 9.0
O=C(Oc1cnoc1)[C@H]1[C@H]2CCCN[C@H]2[C@H]2CCOC[C@H]21: 4.1

**C12H13F3O (±0.3 kcal/mol)**

FC(F)(F)O[C@H]1CC[C@@H]1Cc1ccccc1: 0.0
FC(F)(F)O[C@H]1CC[C@H]1Cc1ccccc1: 1.7

**C11H13N2P (±0.2 kcal/mol)**

CP(C)[C@H]1N[C@@H]1c1ccc(C#N)cc1: 0.0
CP(C)[C@H]1N[C@H]1c1ccc(C#N)cc1: 1.8

**C9H14F3NO2 (±0.7 kcal/mol)**

CC(=O)N[C@H]1OC[C@H](C)[C@@]1(C)C(F)(F)F: 0.0
CN[C@H]1CC[C@](C(=O)OC)(C(F)(F)F)C1: 9.7
CO[C@H]1N[C@H]2C[C@H](C(F)(F)F)C[C@H]2CO1: 19.5
FC(F)(F)O[C@H]1CN[C@H]2CCOC[C@@H]2C1: 16.3
CC(=O)[C@H]1CCCCN[C@@H]1OC(F)(F)F: 10.3
C[C@H](O)CC[C@]1(C(F)(F)F)C[C@@H]1C(N)=O: 8.6